## Calculated conformers of C=C[C@@H](Cl)OC(=O)CC (isolated molecules, atoms numbered as in the SMILES, hydrogens last, ±0.1 kcal/mol)

conformer: shape | ΔE (kcal/mol)
1: C1-C2-C3-Cl4 116°; C2-C3-O5-C6 155°; C3-O5-C6-O7 -3°; O5-C6-C8-C9 177° | 0.00
2: C1-C2-C3-Cl4 -123°; C2-C3-O5-C6 155°; C3-O5-C6-O7 -4°; O5-C6-C8-C9 176° | 0.16
3: C1-C2-C3-Cl4 6°; C2-C3-O5-C6 153°; C3-O5-C6-O7 -5°; O5-C6-C8-C9 174° | 0.80
4: C1-C2-C3-Cl4 115°; C2-C3-O5-C6 155°; C3-O5-C6-O7 -2°; O5-C6-C8-C9 72° | 0.93
5: C1-C2-C3-Cl4 -124°; C2-C3-O5-C6 154°; C3-O5-C6-O7 -2°; O5-C6-C8-C9 71° | 1.09